Computed conformers (isolated molecules, atoms numbered as in the SMILES, hydrogens last, machine-learned potential, ±0.4 kJ/mol)

CC(C)[C@H]1C=C[C@H](CO)C=C1:

| conformer | shape | relative energy (kJ/mol) |
| --- | --- | --- |
| 1 | C1-C2-C4-C5 169°; C6-C7-C8-O9 -63°; C7-C8-O9-H25 44° | 0.0 |
| 2 | C1-C2-C4-C5 66°; C6-C7-C8-O9 62°; C7-C8-O9-H25 -74° | 3.0 |
| 3 | C1-C2-C4-C5 -59°; C6-C7-C8-O9 64°; C7-C8-O9-H25 -174° | 3.1 |
| 4 | C1-C2-C4-C5 169°; C6-C7-C8-O9 174°; C7-C8-O9-H25 -69° | 3.7 |
| 5 | C1-C2-C4-C5 56°; C6-C7-C8-O9 64°; C7-C8-O9-H25 -176° | 6.9 |

CC[C@@H](O)[C@@H](O)c1ccccc1:

| conformer | shape | relative energy (kJ/mol) |
| --- | --- | --- |
| 1 | C1-C2-C3-O4 65°; C2-C3-O4-H19 176°; C2-C3-C5-O6 -176°; C3-C5-O6-H21 168°; C3-C5-C7-C8 -75° | 0.0 |
| 2 | C1-C2-C3-O4 63°; C2-C3-O4-H19 -48°; C2-C3-C5-O6 -63°; C3-C5-O6-H21 -48°; C3-C5-C7-C8 73°; hydrogen bond O6-H···O4 2.21 Å | 1.0 |
| 3 | C1-C2-C3-O4 64°; C2-C3-O4-H19 -177°; C2-C3-C5-O6 62°; C3-C5-O6-H21 175°; C3-C5-C7-C8 101° | 1.9 |
| 4 | C1-C2-C3-O4 174°; C2-C3-O4-H19 176°; C2-C3-C5-O6 -174°; C3-C5-O6-H21 167°; C3-C5-C7-C8 -67°; hydrogen bond O4-H···O6 2.18 Å | 2.2 |
| 5 | C1-C2-C3-O4 -62°; C2-C3-O4-H19 -177°; C2-C3-C5-O6 58°; C3-C5-O6-H21 174°; C3-C5-C7-C8 -77° | 4.1 |